# Computed bond dissociation enthalpies of O[SiH2]OCS (gas phase, 298.15 K, from a machine-learned potential, ±0.4 kcal/mol)

bond	radicals formed	bond dissociation enthalpy (kcal/mol)
O-Si	hydroxyl radical, [OH] + [SiH2]OCS	133.9
O-Si	O[SiH2] + [O]CS	121.0
C-O	[O][SiH2]O + [CH2]S	91.0
C-S	[CH2]O[SiH2]O + sulfanyl radical, [SH]	73.6
O-H	[O][SiH2]OCS + hydrogen atom, [H]	116.7
Si-H	O[SiH]OCS + hydrogen atom, [H]	95.1
C-H	O[SiH2]O[CH]S + hydrogen atom, [H]	94.7
S-H	O[SiH2]OC[S] + hydrogen atom, [H]	87.2